Computed positions (pm) and forces (nN, ±0.014), distorted molecules. Atoms in the order of the SMILES, hydrogens last

# [SiH3]c1nccc(-c2ccco2)n1

Energy above the relaxed shape: 1233 zJ

20
positions, forces
Si -201.7 237.8 -156.8 -7.187 9.360 -5.514
C -84.4 113.7 -143.0 -0.534 -1.526 -7.131
N -45.9 54.2 -272.7 -11.577 18.474 4.420
C 16.1 -41.9 -257.1 14.823 -22.832 -1.080
C 72.1 -108.4 -139.1 -7.851 14.047 3.454
C 30.6 -8.7 -14.2 5.501 -15.578 -2.920
C 67.5 -85.7 109.5 0.940 2.910 -4.095
C 49.4 -32.5 227.0 -8.242 7.880 4.984
C 108.8 -111.5 331.2 -4.219 3.011 -13.311
C 172.9 -196.9 263.8 -0.354 -2.071 -9.849
O 152.4 -192.5 114.8 -1.254 2.057 3.752
N -64.5 79.2 -21.9 1.616 0.006 2.223
H -246.3 296.0 -33.7 0.348 0.142 1.531
H -141.6 363.8 -246.9 -0.919 -2.737 1.866
H -353.5 227.1 -227.5 3.506 -0.914 1.069
H 42.0 -99.6 -351.9 -0.458 0.793 1.229
H 150.3 -171.2 -131.9 3.545 -3.631 0.168
H -37.4 64.8 231.4 4.875 -4.858 0.418
H 122.5 -102.1 420.3 1.329 2.452 16.203
H 236.8 -268.8 264.4 6.112 -6.983 2.581

# C#CC/N=C\C(=O)OC

Energy above the relaxed shape: 887 zJ

16
positions, forces
C -100.7 -14.6 434.8 -1.092 0.623 4.729
C -92.9 -1.7 316.5 1.733 -1.601 -3.064
C -64.6 -16.6 172.6 1.241 6.271 -0.238
N 72.6 45.1 138.7 2.062 0.896 -3.846
C 117.6 56.2 13.6 -10.666 -5.198 4.395
C 13.1 -9.1 -115.4 15.817 9.977 6.268
O -87.8 -58.1 -96.5 -5.412 -3.250 -2.566
O 112.7 41.9 -221.2 -8.178 -8.441 -0.796
C 35.2 -38.3 -333.7 5.665 31.002 -7.085
H -119.0 -8.4 543.2 0.449 -0.270 -2.159
H -66.0 -113.2 134.7 -0.650 -2.805 -0.474
H -139.9 49.4 123.6 0.644 -1.288 -0.222
H 207.0 100.3 -17.0 2.087 0.945 -0.173
H 89.3 17.4 -428.7 -0.681 -4.664 2.883
H 15.1 -126.3 -332.6 -3.460 -16.567 1.071
H -43.0 55.0 -351.7 0.442 -5.631 1.278

# C[S@](=O)[C@@H]1CC[C@H](C2CCC2)CC1

Energy above the relaxed shape: 957 zJ

33
positions, forces
C -152.4 -175.3 -383.0 -1.683 1.726 -0.470
S -25.9 -208.7 -254.9 3.932 6.338 -7.707
O -102.0 -246.9 -145.1 -5.314 -3.976 8.282
C 8.5 -4.7 -226.7 3.281 -14.070 22.249
C 138.0 -1.7 -159.2 7.080 3.928 -5.069
C 130.4 -26.2 -16.1 1.195 -8.815 -0.628
C 37.8 53.1 55.9 -5.772 -0.468 -0.782
C 43.0 24.6 199.2 -5.499 -6.853 5.802
C -53.2 107.0 298.0 3.738 -2.610 2.582
C 66.3 101.9 410.7 -1.266 -2.680 -4.544
C 163.8 48.3 289.8 0.024 6.785 -0.098
C -102.8 28.8 -11.9 2.177 0.383 2.579
C -100.9 47.2 -156.6 -0.442 5.183 2.031
H -197.4 -272.3 -404.3 -0.139 0.089 0.129
H -115.6 -133.9 -479.5 0.155 -0.368 1.187
H -235.1 -103.8 -341.9 2.474 -2.166 -0.841
H 3.2 13.7 -308.4 -0.348 7.096 -28.048
H 185.0 105.2 -182.6 -1.585 -2.250 1.358
H 225.9 -61.0 -213.9 -3.514 0.889 1.811
H 102.2 -147.8 -5.0 0.619 4.777 -0.061
H 222.7 -23.0 31.2 3.427 0.254 0.909
H 52.4 155.9 39.3 1.111 2.685 -0.280
H 6.5 -90.5 218.9 1.628 3.664 -1.281
H -49.5 198.4 254.9 -0.755 5.320 -1.640
H -155.1 83.4 335.1 1.200 -0.543 -1.128
H 37.8 11.7 467.1 0.856 1.107 0.832
H 93.5 192.6 466.2 -0.297 -0.967 -0.154
H 214.4 150.4 238.5 -0.840 -4.460 2.559
H 231.7 -32.4 320.5 -0.013 0.777 -1.051
H -169.1 93.8 34.5 -2.301 2.301 1.069
H -143.8 -64.5 -0.5 -0.525 -4.172 1.998
H -192.9 42.1 -204.9 -2.793 -1.341 -1.054
H -82.1 152.0 -166.5 0.188 2.438 -0.544

# O=C/C=C/C=N/C(F)(F)F

Energy above the relaxed shape: 131 zJ

14
positions, forces
O 50.1 -250.5 -337.1 0.750 -1.726 -1.496
C -17.7 -180.8 -268.1 1.408 2.085 2.433
C 32.8 -125.1 -139.9 -1.261 2.577 2.877
C -43.4 -30.4 -67.9 9.497 -6.200 0.177
C 7.1 23.1 58.3 -0.672 1.536 -2.205
N -65.3 114.0 113.7 0.646 -0.553 1.238
C -8.9 163.0 233.8 3.743 1.441 1.676
F -89.8 240.9 302.3 -0.448 1.540 -1.590
F 116.4 224.3 214.4 -2.933 0.812 -1.208
F 27.8 74.2 322.9 -0.392 -3.806 0.902
H -113.2 -141.8 -296.7 -1.777 0.069 -0.709
H 133.6 -156.3 -104.7 -1.407 0.322 -0.560
H -132.6 -8.6 -104.1 -6.349 2.191 -1.913
H 110.5 -0.7 87.1 -0.803 -0.293 0.381

# CC(=O)/C=C/c1cccc(OC(C)=O)c1

Energy above the relaxed shape: 1496 zJ

27
positions, forces
C -373.6 141.9 228.5 4.103 4.352 3.323
C -406.7 143.7 76.3 11.920 -2.608 12.915
O -513.5 176.7 60.1 -12.622 3.514 -7.230
C -292.5 109.8 -1.1 4.997 -2.890 -8.849
C -162.1 60.6 16.3 -11.099 3.636 15.324
C -54.8 8.0 -38.1 -19.998 1.242 -23.742
C -87.4 11.1 -190.7 9.722 -3.528 -4.813
C 21.7 -18.4 -293.1 -2.049 -2.818 9.085
C 145.4 -72.4 -223.2 1.085 4.914 -4.752
C 172.3 -36.5 -93.3 -1.899 -2.389 1.128
O 300.8 -66.8 -40.0 -1.009 6.890 -4.164
C 325.3 -135.4 68.0 -10.661 -7.741 -4.274
C 454.9 -155.8 97.2 15.911 5.529 1.577
O 241.1 -220.4 96.2 -0.299 1.424 2.946
C 59.3 6.3 -11.2 27.038 -3.371 10.752
H -270.3 218.4 248.4 -5.017 -2.119 -1.039
H -468.5 184.8 294.3 4.402 -2.545 -2.614
H -312.2 55.3 261.3 -2.262 -0.221 0.315
H -315.7 110.3 -107.3 -0.494 0.503 -0.479
H -138.2 48.6 125.7 -1.074 1.100 -0.042
H -176.7 24.2 -241.9 -3.175 0.786 0.311
H 6.1 -45.0 -399.2 -0.101 1.094 1.215
H 233.5 -84.3 -293.5 -1.625 -1.114 1.769
H 535.1 -176.6 12.5 -3.877 -0.009 1.651
H 508.5 -42.8 119.1 -2.222 -4.581 0.279
H 475.2 -226.9 175.9 -0.344 0.368 0.381
H 79.3 11.0 98.4 0.645 0.580 -0.972

# C=CO[C@H](/C=C/[SiH3])Oc1ccccc1

Energy above the relaxed shape: 85 zJ

28
positions, forces
C -268.1 233.4 76.7 -1.301 3.803 -2.248
C -195.5 128.3 50.5 1.767 -1.932 -1.092
O -125.0 112.5 -66.6 -0.265 0.657 -0.245
C -55.2 -12.5 -84.0 -3.793 0.940 -1.010
C -155.9 -122.7 -86.9 -1.683 -2.022 -0.689
C -146.5 -240.9 -20.6 2.345 2.697 0.504
Si -272.8 -370.7 -29.4 -0.496 -1.587 0.730
O 28.4 -36.8 16.3 5.177 1.064 2.189
C 148.4 39.0 15.4 0.748 -0.311 -0.095
C 172.2 152.5 -63.3 -2.979 -0.328 -0.924
C 292.9 219.1 -58.7 0.802 -2.047 2.106
C 392.2 171.8 29.2 1.817 1.366 -0.670
C 372.8 60.3 110.4 -3.255 1.463 -3.766
C 252.3 -7.7 95.4 -1.358 -1.840 2.302
H -278.7 315.1 -1.4 0.198 -1.754 1.975
H -319.6 242.6 170.3 -0.119 0.000 0.201
H -183.2 48.4 119.8 0.101 -0.827 0.800
H -7.5 0.8 -180.6 0.343 -0.087 -0.238
H -244.3 -102.6 -151.3 1.164 -0.179 0.673
H -56.3 -250.3 45.9 -1.484 -0.146 -1.176
H -379.8 -333.4 -120.9 -0.371 0.277 -0.375
H -329.4 -399.4 104.8 -0.009 0.251 -0.140
H -214.3 -499.6 -72.3 0.081 0.132 -0.184
H 90.3 188.0 -127.9 0.962 -0.041 0.608
H 308.5 304.1 -119.8 0.330 0.997 -0.696
H 491.8 220.6 28.7 -1.375 -0.367 0.203
H 448.3 24.0 170.0 2.300 -1.153 2.060
H 231.5 -97.7 156.7 0.346 0.971 -0.798